Conformers of CN(C)C(=O)CCC(=O)[C@@H]1CO1 (calculated, gas phase, atoms numbered as in the SMILES, hydrogens last, ±0.1 kcal/mol)

conformer,shape,ΔE (kcal/mol)
1,C1-N2-C4-O5 -4°; N2-C4-C6-C7 -177°; C4-C6-C7-C8 68°; C6-C7-C8-O9 33°; C7-C8-C10-C11 54°,0.00
2,C1-N2-C4-O5 -179°; N2-C4-C6-C7 -177°; C4-C6-C7-C8 68°; C6-C7-C8-O9 32°; C7-C8-C10-C11 54°,0.03
3,C1-N2-C4-O5 174°; N2-C4-C6-C7 169°; C4-C6-C7-C8 -69°; C6-C7-C8-O9 -9°; C7-C8-C10-C11 57°,2.68
4,C1-N2-C4-O5 -4°; N2-C4-C6-C7 178°; C4-C6-C7-C8 -65°; C6-C7-C8-O9 -33°; C7-C8-C10-C11 -128°,3.08